Bond dissociation enthalpy by substituent (calculated, gas phase, 298.15 K, ±1.8 kJ/mol):

substituent: molecule | product | bond dissociation enthalpy (kJ/mol)
vinyl: C#CCC(C)C=C | C#C[CH]C(C)C=C + [H] | 374
sulfooxy: C#CCC(C)OS(=O)(=O)O | C#C[CH]C(C)OS(=O)(=O)O + [H] | 379
benzyl: C#CCC(C)Cc1ccccc1 | C#C[CH]C(C)Cc1ccccc1 + [H] | 378
mercapto: C#CCC(C)S | C#C[CH]C(C)S + [H] | 372
trifluoromethyl: C#CCC(C)C(F)(F)F | C#C[CH]C(C)C(F)(F)F + [H] | 378
hydroxymethyl: C#CCC(C)CO | C#C[CH]C(C)CO + [H] | 371
dimethylamino: C#CCC(C)N(C)C | C#C[CH]C(C)N(C)C + [H] | 373
methyl: C#CCC(C)C | C#C[CH]C(C)C + [H] | 375
tert-butyl: C#CCC(C)C(C)(C)C | C#C[CH]C(C)C(C)(C)C + [H] | 369
dimethoxyphosphoryl: C#CCC(C)P(=O)(OC)OC | C#C[CH]C(C)P(=O)(OC)OC + [H] | 369
formyl: C#CCC(C)C=O | C#C[CH]C(C)C=O + [H] | 371
methoxy: C#CCC(C)OC | C#C[CH]C(C)OC + [H] | 373
carboxy: C#CCC(C)C(=O)O | C#C[CH]C(C)C(=O)O + [H] | 376
acetoxy: C#CCC(C)OC(C)=O | C#C[CH]C(C)OC(C)=O + [H] | 378
methylsulfonyloxy: C#CCC(C)OS(C)(=O)=O | C#C[CH]C(C)OS(C)(=O)=O + [H] | 381
amino: C#CCC(C)N | C#C[CH]C(C)N + [H] | 378
isopropyl: C#CCC(C)C(C)C | C#C[CH]C(C)C(C)C + [H] | 372
phenyl: C#CCC(C)c1ccccc1 | C#C[CH]C(C)c1ccccc1 + [H] | 373
hydroxy: C#CCC(C)O | C#C[CH]C(C)O + [H] | 381
fluoro: C#CCC(C)F | C#C[CH]C(C)F + [H] | 380
ethyl: C#CCC(C)CC | C#C[CH]C(C)CC + [H] | 373
methylthio: C#CCC(C)SC | C#C[CH]C(C)SC + [H] | 369
methylsulfonyl: C#CCC(C)S(C)(=O)=O | C#C[CH]C(C)S(C)(=O)=O + [H] | 368
ethynyl: C#CCC(C)C#C | C#C[CH]C(C)C#C + [H] | 379
methoxycarbonyl: C#CCC(C)C(=O)OC | C#C[CH]C(C)C(=O)OC + [H] | 376
H: C#CCCC | C#C[CH]CC + [H] | 374
acetyl: C#CCC(C)C(C)=O | C#C[CH]C(C)C(C)=O + [H] | 371
chloro: C#CCC(C)Cl | C#C[CH]C(C)Cl + [H] | 376
acetamido: C#CCC(C)NC(C)=O | C#C[CH]C(C)NC(C)=O + [H] | 378
carbamoyl: C#CCC(C)C(N)=O | C#C[CH]C(C)C(N)=O + [H] | 372
bromo: C#CCC(C)Br | C#C[CH]C(C)Br + [H] | 371
cyano: C#CCC(C)C#N | C#C[CH]C(C)C#N + [H] | 379
aminomethyl: C#CCC(C)CN | C#C[CH]C(C)CN + [H] | 374
cyclopropyl: C#CCC(C)C1CC1 | C#C[CH]C(C)C1CC1 + [H] | 377
azidocarbonyl: C#CCC(C)C(=O)N=[N+]=[N-] | C#C[CH]C(C)C(=O)N=[N+]=[N-] + [H] | 377
nitro: C#CCC(C)[N+](=O)[O-] | C#C[CH]C(C)[N+](=O)[O-] + [H] | 378